Reaction thermochemistry, calculated (gas phase, 298.15 K, ±0.6 kcal/mol)

reaction	type	reaction enthalpy (kcal/mol)	ΔG (kcal/mol)
O=C(OCS)C(O)CO + ClCl → O=C(OC(S)Cl)C(O)CO + Cl	chlorination of a saturated carbon	-26.5	-25.7
C#CCC(CC=O)=NC + C → C#CCC(C)=NC + CC=O	exchange of groups with methane	0.9	-1.9